Acidities of Cc1cc(O)c(N(C)C)cc1C=NO, calculated (isolated molecules, 298.15 K, ±0.6 kcal/mol):

ion formed: atom, deprotonation enthalpy (kcal/mol)
Cc1cc([O-])c(N(C)C)cc1C=NO: O, 342.2
Cc1cc(O)c(N(C)C)cc1C=N[O-]: O, 354.6